Bond strengths (calculated, gas phase, 298.15 K, machine-learned potential, ±0.5 kcal/mol)

CC(C)(C)c1cc(Cl)[nH]n1

{"bond": "C-C", "radicals_formed": "[CH3] + C[C](C)c1cc(Cl)[nH]n1", "bond_dissociation_enthalpy_kcal_per_mol": 77.2}
{"bond": "C-Cl", "radicals_formed": "CC(C)(C)c1c[c][nH]n1 + [Cl]", "bond_dissociation_enthalpy_kcal_per_mol": 100.4}
{"bond": "N-H", "radicals_formed": "CC(C)(C)C1=N[N]C(Cl)=C1 + [H]", "bond_dissociation_enthalpy_kcal_per_mol": 100.5}
{"bond": "C-H", "radicals_formed": "[CH2]C(C)(C)c1cc(Cl)[nH]n1 + [H]", "bond_dissociation_enthalpy_kcal_per_mol": 102.8}
{"bond": "C-C", "radicals_formed": "C[C](C)C + Clc1c[c]n[nH]1", "bond_dissociation_enthalpy_kcal_per_mol": 105.8}
{"bond": "C-H", "radicals_formed": "CC(C)(C)c1[c]c(Cl)[nH]n1 + [H]", "bond_dissociation_enthalpy_kcal_per_mol": 121.1}

CC(C)(C)c1cc(Cl)n[nH]1

{"bond": "C-C", "radicals_formed": "[CH3] + C[C](C)c1cc(Cl)n[nH]1", "bond_dissociation_enthalpy_kcal_per_mol": 76.1}
{"bond": "C-Cl", "radicals_formed": "CC(C)(C)c1c[c]n[nH]1 + [Cl]", "bond_dissociation_enthalpy_kcal_per_mol": 99.9}
{"bond": "N-H", "radicals_formed": "CC(C)(C)C1=CC(Cl)=N[N]1 + [H]", "bond_dissociation_enthalpy_kcal_per_mol": 101.7}
{"bond": "C-H", "radicals_formed": "[CH2]C(C)(C)c1cc(Cl)n[nH]1 + [H]", "bond_dissociation_enthalpy_kcal_per_mol": 102.0}
{"bond": "C-C", "radicals_formed": "C[C](C)C + Clc1c[c][nH]n1", "bond_dissociation_enthalpy_kcal_per_mol": 108.0}
{"bond": "C-H", "radicals_formed": "CC(C)(C)c1[c]c(Cl)n[nH]1 + [H]", "bond_dissociation_enthalpy_kcal_per_mol": 121.5}

CC(C)(C)c1cc(F)[nH]n1

{"bond": "C-C", "radicals_formed": "[CH3] + C[C](C)c1cc(F)[nH]n1", "bond_dissociation_enthalpy_kcal_per_mol": 77.3}
{"bond": "N-H", "radicals_formed": "CC(C)(C)C1=N[N]C(F)=C1 + [H]", "bond_dissociation_enthalpy_kcal_per_mol": 98.6}
{"bond": "C-H", "radicals_formed": "[CH2]C(C)(C)c1cc(F)[nH]n1 + [H]", "bond_dissociation_enthalpy_kcal_per_mol": 102.5}
{"bond": "C-C", "radicals_formed": "C[C](C)C + Fc1c[c]n[nH]1", "bond_dissociation_enthalpy_kcal_per_mol": 105.6}
{"bond": "C-H", "radicals_formed": "CC(C)(C)c1[c]c(F)[nH]n1 + [H]", "bond_dissociation_enthalpy_kcal_per_mol": 121.3}
{"bond": "C-F", "radicals_formed": "CC(C)(C)c1c[c][nH]n1 + [F]", "bond_dissociation_enthalpy_kcal_per_mol": 128.0}

CC(C)(C)c1cc(O)[nH]n1

{"bond": "O-H", "radicals_formed": "CC(C)(C)c1cc([O])[nH]n1 + [H]", "bond_dissociation_enthalpy_kcal_per_mol": 74.8}
{"bond": "C-C", "radicals_formed": "[CH3] + C[C](C)c1cc(O)[nH]n1", "bond_dissociation_enthalpy_kcal_per_mol": 76.9}
{"bond": "N-H", "radicals_formed": "CC(C)(C)C1=N[N]C(O)=C1 + [H]", "bond_dissociation_enthalpy_kcal_per_mol": 92.2}
{"bond": "C-H", "radicals_formed": "[CH2]C(C)(C)c1cc(O)[nH]n1 + [H]", "bond_dissociation_enthalpy_kcal_per_mol": 102.4}
{"bond": "C-C", "radicals_formed": "C[C](C)C + Oc1c[c]n[nH]1", "bond_dissociation_enthalpy_kcal_per_mol": 104.9}
{"bond": "C-O", "radicals_formed": "CC(C)(C)c1c[c][nH]n1 + [OH]", "bond_dissociation_enthalpy_kcal_per_mol": 115.2}
{"bond": "C-H", "radicals_formed": "CC(C)(C)c1[c]c(O)[nH]n1 + [H]", "bond_dissociation_enthalpy_kcal_per_mol": 120.3}